**Reaction enthalpies from bond strengths (computed, gas phase, 298.15 K, bond dissociation enthalpies in kcal/mol, machine-learned potential, ±0.5 kcal/mol)**

C=CCC=CCC(C)C + Cl -> CC(C)CC=CCl + C=CC: ΔH 6.2 kcal/mol
  broken: C-C in C=CCC=CCC(C)C 86.4, Cl-H in Cl 103.0
  formed: C-Cl in CC(C)CC=CCl 95.8, C-H in C=CC 87.4